Reaction energies (computed, gas phase, 298.15 K, machine-learned potential, ±2 kJ/mol)

reaction: ΔH (kJ/mol); Gibbs energy of reaction (kJ/mol)
- NC(=O)CC(O)CCBr = NC(=O)C=CCCBr + O (water): 57.6; 4.9